Proton affinities, computed (gas phase, 298.15 K, ±0.5 kcal/mol)

N#CCC(=O)C=CCC1CC1:

| ion formed | atom | proton affinity (kcal/mol) |
| --- | --- | --- |
| N#CCC(=[OH+])C=CCC1CC1 | O | 196.7 |
| [NH+]#CCC(=O)C=CCC1CC1 | N | 193.0 |

CC(=O)ON1CCN(OC(C)=O)CC1:

| ion formed | atom | proton affinity (kcal/mol) |
| --- | --- | --- |
| CC(=O)ON1CC[NH+](OC(C)=O)CC1 | N | 221.5 |
| CC(=O)ON1CCN(OC(C)=[OH+])CC1 | O | 210.6 |

BrC12CCOC1NCS2:

| ion formed | atom | proton affinity (kcal/mol) |
| --- | --- | --- |
| BrC12CCOC1[NH2+]CS2 | N | 215.0 |
| BrC12CCOC1NC[SH+]2 | S | 198.0 |

OCN1CCC(F)CC1:

| ion formed | atom | proton affinity (kcal/mol) |
| --- | --- | --- |
| OC[NH+]1CCC(F)CC1 | N | 225.2 |

CN(CC(N)=O)C(=O)CC(N)=O:

| ion formed | atom | proton affinity (kcal/mol) |
| --- | --- | --- |
| CN(CC(N)=O)C(=[OH+])CC(N)=O | O | 226.7 |
| CN(CC(N)=[OH+])C(=O)CC(N)=O | O | 225.4 |
| CN(CC(N)=O)C(=O)CC(N)=[OH+] | O | 224.1 |

C[Si](C)(C)c1cc(F)cnn1:

| ion formed | atom | proton affinity (kcal/mol) |
| --- | --- | --- |
| C[Si](C)(C)c1cc(F)cn[nH+]1 | N | 226.4 |
| C[Si](C)(C)c1cc(F)c[nH+]n1 | N | 219.8 |

O=C(O)C1COC(C2CC2)C1:

| ion formed | atom | proton affinity (kcal/mol) |
| --- | --- | --- |
| O=C(O)C1C[OH+]C(C2CC2)C1 | O | 207.7 |
| OC(=[OH+])C1COC(C2CC2)C1 | O | 204.5 |

C=Cc1ccc(S(C)(=O)=O)cc1Cl:

| ion formed | atom | proton affinity (kcal/mol) |
| --- | --- | --- |
| C=Cc1ccc(S(C)(=O)=[OH+])cc1Cl | O | 196.7 |

C=CC(NC=Cc1ccc(N)cc1)NC(C)=O:

| ion formed | atom | proton affinity (kcal/mol) |
| --- | --- | --- |
| C=CC(NC(C)=O)[NH2+]C=Cc1ccc(N)cc1 | N | 230.3 |
| C=CC(NC=Cc1ccc(N)cc1)NC(C)=[OH+] | O | 225.0 |
| C=CC(NC=Cc1ccc([NH3+])cc1)NC(C)=O | N | 220.0 |